Tautomeric equilibria, computed (isolated molecules, 298.15 K, machine-learned potential, ±0.4 kcal/mol):

tautomer A: tautomer B | ΔH (A to B) (kcal/mol) | ΔG (A to B) (kcal/mol) | B at equilibrium (%)
CCOc1cn[nH]n1: CCOc1cnn[nH]1 | 5.9 | 5.9 | <1
CCOc1cn[nH]n1: CCOc1c[nH]nn1 | 4.3 | 4.2 | <1
CC1CCC(=O)O1: CC1CC=C(O)O1 | 24.7 | 24.2 | <1
CC(C)NC(=S)NCN: CC(C)NC(S)=NCN | 12.5 | 12.2 | <1
CC(C)NC(=S)NCN: CC(C)N=C(S)NCN | 12.3 | 11.5 | <1
CC(=O)c1ncsn1: C=C(O)c1ncsn1 | 5.6 | 6.5 | <1
CN(C)CC(=O)Cl: CN(C)C=C(O)Cl | 16.0 | 16.1 | <1